## Calculated electron affinities of radicals (isolated molecules, 298.15 K, machine-learned potential, ±0.5 kcal/mol)

radical: anion | electron affinity (kcal/mol)
COC1CC[C]1C(N)=O: COC1CC[C-]1C(N)=O | 37.5
COC1CCC1C([NH])=O: COC1CCC1C([NH-])=O | 69.8
[O]Cn1nccn1: [O-]Cn1nccn1 | 62.3
N#CC1=CC=C(F)[N]1: N#Cc1ccc(F)[n-]1 | 73.4